## Computed enthalpies of isomers of C12H17F2N3O4S2 (isolated molecules, 298.15 K, ±0.014 eV)

| isomer | relative enthalpy (eV) |
| --- | --- |
| COC(=O)[C@@]1(S(=O)(=O)C[C@@H](C)c2cc[nH]n2)CCN(C(F)F)S1 | 0.066 |
| COC(=O)[C@@]1(S(=O)(=O)C[C@H](C)c2cc[nH]n2)CCN(C(F)F)S1 | 0.000 |